Tautomers (computed, isolated molecules, 298.15 K, machine-learned potential, ±0.3 kcal/mol)

tautomer A	tautomer B	ΔH (A to B) (kcal/mol)	ΔG (A to B) (kcal/mol)	B at equilibrium (%)
OC=CC=NCF	O=CCC=NCF	3.8	2.4	2
O=CC=CNCF	O=CCC=NCF	9.0	8.1	<1